Heats of reaction, computed (gas phase, 298.15 K, from a machine-learned potential, ±0.8 kcal/mol):

reaction: heat of reaction (kcal/mol), ΔG (kcal/mol), log10 K
CCc1cccc(C(=O)OCCN)c1 + C ⇌ CCN + CCc1cccc(C(=O)OC)c1: 5.5, 3.0, -2.2
CCc1cccc(C(=O)OCCN)c1 + O ⇌ CCc1cccc(C(=O)O)c1 + NCCO: 2.6, 1.0, -0.7
CCc1cccc(C(=O)OCCN)c1 + ClCl ⇌ NCCOC(=O)c1cccc(CCCl)c1 + Cl: -28.8, -28.4, 20.8
CCc1cccc(C(=O)OCCN)c1 + O[N+](=O)[O-] ⇌ CCc1cccc(C(=O)OCCN)c1[N+](=O)[O-] + O: -25.8, -23.8, 17.4
CCc1cccc(C(=O)OCCl)c1 + ClCl ⇌ CC(Cl)c1cccc(C(=O)OCCl)c1 + Cl: -28.4, -27.7, 20.3
CCc1cccc(C(=O)OCCl)c1 + O[N+](=O)[O-] ⇌ CCc1cccc(C(=O)OCCl)c1[N+](=O)[O-] + O: -22.3, -20.5, 15.0
CCc1cccc(C(=O)OCCl)c1 + O ⇌ CCc1cccc(C(=O)OCO)c1 + Cl: -2.7, -1.9, 1.4
CCc1cccc(C(=O)OCCl)c1 + C ⇌ CCc1cccc(C)c1 + O=COCCl: 12.4, 8.8, -6.5
CCc1cccc(C(=O)OCF)c1 + ClCl ⇌ CCc1cc(C(=O)OCF)ccc1Cl + Cl: -29.8, -28.9, 21.2
CCc1cccc(C(=O)OCF)c1 + ClCl ⇌ CCc1ccc(Cl)c(C(=O)OCF)c1 + Cl: -24.1, -23.6, 17.3
CCc1cccc(C(=O)OCF)c1 + C ⇌ CC + Cc1cccc(C(=O)OCF)c1: 2.7, 1.3, -0.9
CCc1cccc(C(=O)OCF)c1 + ClCl ⇌ CCc1cccc(C(=O)OC(F)Cl)c1 + Cl: -28.8, -28.0, 20.5
CCc1cccc(C(=O)OCNC(C)=O)c1 + O ⇌ CC(=O)NCO + CCc1cccc(C(=O)O)c1: 3.0, 0.9, -0.6
CCc1cccc(C(=O)OCNC(C)=O)c1 + O[N+](=O)[O-] ⇌ CCc1ccc([N+](=O)[O-])c(C(=O)OCNC(C)=O)c1 + O: -23.6, -22.1, 16.2
CCc1cccc(C(=O)OCNC(C)=O)c1 + C ⇌ CC + CCc1cccc(C(=O)OCNC=O)c1: 9.2, 8.9, -6.5
CCc1cccc(C(=O)OCNC(C)=O)c1 + ClCl ⇌ CCc1cccc(C(=O)OCNC(=O)CCl)c1 + Cl: -26.1, -24.7, 18.1